Isomers, computed (isolated molecules, 298.15 K)

C7H12O5S (±2 kJ/mol)

isomer	enthalpy above the lowest of these (kJ/mol)
CS(=O)(=O)C[C@@H](CC=O)CC(=O)O	0
CCCC(=O)OC(=O)CS(C)(=O)=O	2
CS(=O)(=O)[C@@H]1CCC[C@@H](C(=O)O)O1	16
CC(=O)CC(=O)C[C@@H](O)S(C)(=O)=O	47
CS(=O)(=O)CC(=O)/C=C(\O)CCO	64
CS(=O)(=O)/C=C/C(=O)OCCCO	102
C=CCCOC(=O)OCS(C)(=O)=O	103
CS(=O)(=O)CC(=O)C[C@@H](O)[C@H]1CO1	171

C13H13ClN6O2 (±4 kJ/mol)

isomer	enthalpy above the lowest of these (kJ/mol)
N#Cc1ccccc1N(NC(=O)O)[C@@H](Cl)CCc1nnc[nH]1	0
NC(=O)c1ccc2c[nH]c(C[C@@H](Cl)c3c[nH]c(NO)n3)c2n1	9

C9H10O3S (±1 kJ/mol)

isomer	enthalpy above the lowest of these (kJ/mol)
CSCOC(=O)/C=C/c1ccco1	0
CSCOC(=O)/C=C\c1ccco1	13

C9H14Cl2N2O3S (±1.1 kJ/mol)

isomer	enthalpy above the lowest of these (kJ/mol)
NC(=O)[C@@]1(Cl)[C@@H]([N+](=O)[O-])C[C@H](Cl)CCC[C@@H]1S	0
NC(=O)[C@@]1(Cl)[C@@H]([N+](=O)[O-])C[C@@H](Cl)CCC[C@@H]1S	3
NC(=O)[C@@]1(Cl)[C@@H](S)CCC[C@@H](Cl)C[C@H]1[N+](=O)[O-]	13
NC(=O)[C@@]1(Cl)[C@@H](S)CCC[C@H](Cl)C[C@H]1[N+](=O)[O-]	16